Conformers, calculated (gas phase, atoms numbered as in the SMILES, hydrogens last, machine-learned potential, ±0.004 eV):

**C[C@@H](CBr)c1nnn[nH]1**

conformer  shape                                energy above the lowest (eV)
1          C1-C2-C3-Br4 -167°; C1-C2-C5-N6 -2°  0.000
2          C1-C2-C3-Br4 58°; C1-C2-C5-N6 107°   0.003
3          C1-C2-C3-Br4 -67°; C1-C2-C5-N6 -78°  0.064

**C[C@@H](CC#CN(C)C)N(C)[C@@H]1C[C@@H](CO)[C@]2(C)CNC[C@@H]2N1**

conformer  shape                                                                                                                                                                                                        energy above the lowest (eV)
1          C1-C2-C3-C4 -173°; C1-C2-N9-C10 146°; C2-N9-C11-C12 -98°; C12-C13-C14-O15 64°; C13-C14-O15-H44 69°; N9 on C11 equatorial; C14 on C13 axial; C17 on C16 equatorial; C18 on C16 axial; C20 on C21 equatorial   0.000
2          C1-C2-C3-C4 -153°; C1-C2-N9-C10 61°; C2-N9-C11-C12 -70°; C12-C13-C14-O15 -180°; C13-C14-O15-H44 175°                                                                                                         0.003
3          C1-C2-C3-C4 -59°; C1-C2-N9-C10 58°; C2-N9-C11-C12 -69°; C12-C13-C14-O15 67°; C13-C14-O15-H44 -179°; N9 on C11 equatorial; C14 on C13 axial; C17 on C16 equatorial; C18 on C16 axial; C20 on C21 equatorial   0.036
4          C1-C2-C3-C4 180°; C1-C2-N9-C10 -63°; C2-N9-C11-C12 51°; C12-C13-C14-O15 71°; C13-C14-O15-H44 -177°; N9 on C11 equatorial; C14 on C13 axial; C17 on C16 equatorial; C18 on C16 axial; C20 on C21 equatorial   0.084
5          C1-C2-C3-C4 -66°; C1-C2-N9-C10 -65°; C2-N9-C11-C12 -94°; C12-C13-C14-O15 -153°; C13-C14-O15-H44 63°; N9 on C11 equatorial; C14 on C13 axial; C17 on C16 equatorial; C18 on C16 axial; C20 on C21 equatorial  0.096

**C[C@@H](CC#CN(C)C)N(C)[C@@H]1C[C@@H](CO)[C@]2(C)CNC[C@H]2N1**

conformer  shape                                                                                                                                                                                                        energy above the lowest (eV)
1          C1-C2-C3-C4 -173°; C1-C2-N9-C10 -49°; C2-N9-C11-C12 -171°; C12-C13-C14-O15 44°; C13-C14-O15-H44 61°; N9 on C11 axial; C14 on C13 equatorial; C17 on C16 axial; C18 on C16 equatorial; C20 on C21 equatorial  0.000
2          C1-C2-C3-C4 -89°; C1-C2-N9-C10 -61°; C2-N9-C11-C12 -28°; C12-C13-C14-O15 -72°; C13-C14-O15-H44 46°; N9 on C11 axial; C14 on C13 equatorial; C17 on C16 axial; C18 on C16 equatorial; C20 on C21 equatorial   0.006
3          C1-C2-C3-C4 -68°; C1-C2-N9-C10 -60°; C2-N9-C11-C12 -40°; C12-C13-C14-O15 178°; C13-C14-O15-H44 174°; N9 on C11 axial; C14 on C13 equatorial; C17 on C16 axial; C18 on C16 equatorial; C20 on C21 equatorial  0.023
4          C1-C2-C3-C4 60°; C1-C2-N9-C10 -53°; C2-N9-C11-C12 -49°; C12-C13-C14-O15 178°; C13-C14-O15-H44 58°; N9 on C11 axial; C14 on C13 equatorial; C17 on C16 axial; C18 on C16 equatorial; C20 on C21 equatorial    0.077
5          C1-C2-C3-C4 -59°; C1-C2-N9-C10 -47°; C2-N9-C11-C12 -174°; C12-C13-C14-O15 53°; C13-C14-O15-H44 -69°; N9 on C11 axial; C14 on C13 equatorial; C17 on C16 axial; C18 on C16 equatorial; C20 on C21 equatorial  0.083

**C[C@@H](CC#Cc1ccccc1)[C@@H]1CCCC[C@@H]2CNCC[C@@]21N**

conformer  shape                                                                                                                  energy above the lowest (eV)
1          C1-C2-C3-C4 -141°; C1-C2-C12-C13 -63°; C21-C22-N23-H52 69°; C16 on C17 axial; N23 on C22 axial; C12 on C22 equatorial  0.000
2          C1-C2-C3-C4 173°; C1-C2-C12-C13 72°; C21-C22-N23-H52 177°; C16 on C17 axial; N23 on C22 axial; C12 on C22 equatorial   0.008
3          C1-C2-C3-C4 -74°; C1-C2-C12-C13 -82°; C21-C22-N23-H52 -54°; C16 on C17 axial; N23 on C22 axial; C12 on C22 equatorial  0.009
4          C1-C2-C3-C4 -75°; C1-C2-C12-C13 -81°; C21-C22-N23-H52 77°; C16 on C17 axial; N23 on C22 axial; C12 on C22 equatorial   0.037
5          C1-C2-C3-C4 71°; C1-C2-C12-C13 -55°; C21-C22-N23-H52 65°; C16 on C17 axial; N23 on C22 axial; C12 on C22 equatorial    0.053

**C[C@@H](CC#Cc1ccccc1)[C@@H]1CCCC[C@@H]2CNCC[C@]21N**

conformer  shape                                                                                                                       energy above the lowest (eV)
1          C1-C2-C3-C4 -69°; C1-C2-C12-C13 -78°; C21-C22-N23-H52 51°; C16 on C17 equatorial; N23 on C22 axial; C12 on C22 equatorial   0.000
2          C1-C2-C3-C4 71°; C1-C2-C12-C13 -52°; C21-C22-N23-H52 63°; C16 on C17 equatorial; N23 on C22 axial; C12 on C22 equatorial    0.028
3          C1-C2-C3-C4 -149°; C1-C2-C12-C13 -63°; C21-C22-N23-H52 -66°                                                                 0.052
4          C1-C2-C3-C4 180°; C1-C2-C12-C13 78°; C21-C22-N23-H52 50°; C16 on C17 equatorial; N23 on C22 axial; C12 on C22 equatorial    0.062
5          C1-C2-C3-C4 -67°; C1-C2-C12-C13 159°; C21-C22-N23-H52 166°; C16 on C17 equatorial; N23 on C22 axial; C12 on C22 equatorial  0.092

**C[C@@H](CC#Cc1ccccc1)[C@@H]1CCCC[C@H]2CNCC[C@@]21N**

conformer  shape                                                                                         energy above the lowest (eV)
1          C1-C2-C3-C4 -68°; C1-C2-C12-C13 -86°; C21-C22-N23-H52 42°; hydrogen bond N23-H···N19 2.20 Å   0.000
2          C1-C2-C3-C4 -175°; C1-C2-C12-C13 65°; C21-C22-N23-H52 179°; hydrogen bond N23-H···N19 2.25 Å  0.006
3          C1-C2-C3-C4 78°; C1-C2-C12-C13 -178°; C21-C22-N23-H52 177°; hydrogen bond N23-H···N19 2.27 Å  0.021
4          C1-C2-C3-C4 76°; C1-C2-C12-C13 180°; C21-C22-N23-H52 -76°; hydrogen bond N23-H···N19 2.27 Å   0.045
5          C1-C2-C3-C4 -61°; C1-C2-C12-C13 59°; C21-C22-N23-H52 56°; hydrogen bond N23-H···N19 2.23 Å    0.081